# Enthalpies of homolysis of CS(=O)(=O)C=O (computed, gas phase, 298.15 K, some bonds left out, from a machine-learned potential, ±0.4 kcal/mol)

bond	radicals formed	enthalpy of homolysis (kcal/mol)
C-S	methyl radical, [CH3] + O=C[S](=O)=O	71.2
C-S	C[S](=O)=O + formyl radical, [CH]=O	56.1
C-H	[CH2]S(=O)(=O)C=O + hydrogen atom, [H]	105.1